# Reaction thermochemistry, computed (isolated molecules, 298.15 K, ±3 kJ/mol)

reaction	type	heat of reaction (kJ/mol)	ΔG (kJ/mol)
COC(O)(CC(=O)O)C(F)F + chlorine (ClCl) → COC(O)(C(F)F)C(Cl)C(=O)O + hydrogen chloride (Cl)	chlorination of a saturated carbon	-90.3	-87.6
COC(O)(CC(=O)O)C(F)F + methane (C) → CCC(O)(OC)C(F)F + formic acid (O=CO)	exchange of groups with methane	35.7	27.3
COC(O)(CC(=O)O)C(F)F + methanol (CO) → COC(=O)CC(O)(OC)C(F)F + water (O)	esterification with methanol	-29.0	-23.2
COC(O)(CC(=O)O)C(F)F → COC(C)(O)C(F)F + carbon dioxide (O=C=O)	loss of carbon dioxide	-33.9	-80.0
COC(O)(CC(=O)O)C(F)F → COC(CC(=O)O)=C(F)F + water (O)	loss of water	110.8	58.8
COC(O)(CC(=O)O)C(F)F + methylamine (CN) → CNC(=O)CC(O)(OC)C(F)F + water (O)	condensation of the acid with methylamine	-39.7	-37.3
COC(O)(CC(=O)O)C(F)F → COC(=CC(=O)O)C(F)F + water (O)	loss of water	74.3	25.0
COC(O)(CC(=O)O)C(F)F + chlorine (ClCl) → COC(O)(CC(=O)O)C(F)(F)Cl + hydrogen chloride (Cl)	chlorination of a saturated carbon	-121.5	-117.2
Cc1nccc(CN)n1 + chlorine (ClCl) → NCc1ccnc(CCl)n1 + hydrogen chloride (Cl)	chlorination of a saturated carbon	-107.0	-102.7
Cc1nccc(CN)n1 + nitric acid (O[N+](=O)[O-]) → Cc1nc(CN)cc([N+](=O)[O-])n1 + water (O)	nitration of the aromatic ring with nitric acid	-116.0	-110.6
Cc1nccc(CN)n1 + chlorine (ClCl) → Cc1nccc(C(N)Cl)n1 + hydrogen chloride (Cl)	chlorination of a saturated carbon	-142.7	-138.7
Cc1nccc(CN)n1 + nitric acid (O[N+](=O)[O-]) → Cc1ncc([N+](=O)[O-])c(CN)n1 + water (O)	nitration of the aromatic ring with nitric acid	-105.4	-99.0
Cc1nccc(CN)n1 + chlorine (ClCl) → Cc1ncc(Cl)c(CN)n1 + hydrogen chloride (Cl)	chlorination of the aromatic ring	-117.2	-115.6
Cc1nccc(CN)n1 + chlorine (ClCl) → Cc1nc(Cl)cc(CN)n1 + hydrogen chloride (Cl)	chlorination of the aromatic ring	-131.3	-129.1
CC(=O)NC=CC=CS(C)=O + ethylene (C=C) → CC(=O)NC1C=CC(S(C)=O)CC1	Diels-Alder reaction with ethylene	-156.1	-97.1
CC(=O)NC=CC=CS(C)=O + water (O) → CC(=O)NC=CCC(O)S(C)=O	addition of water to the C=C bond	-40.7	10.0
CC(=O)NC=CC=CS(C)=O + chlorine (ClCl) → CS(=O)C=CC=CNC(=O)CCl + hydrogen chloride (Cl)	chlorination of a saturated carbon	-109.3	-103.4
CC(=O)NC=CC=CS(C)=O + hydrogen chloride (Cl) → CC(=O)NCC(Cl)C=CS(C)=O	addition of hydrogen chloride to the C=C bond	-32.0	12.5
CC(=O)NC=CC=CS(C)=O + chlorine (ClCl) → CC(=O)NC=CC=CS(=O)CCl + hydrogen chloride (Cl)	chlorination of a saturated carbon	-103.9	-101.2
CC(=O)NC=CC=CS(C)=O + hydrogen ([H][H]) → CC(=O)NC=CCCS(C)=O	hydrogenation of the C=C bond	-99.4	-64.2
CC(=O)NC=CC=CS(C)=O + methane (C) → C=CNC(C)=O + CC=CS(C)=O	exchange of groups with methane	36.9	26.7
CC(=O)NC=CC=CS(C)=O + hydrogen ([H][H]) → CC(=O)NCCC=CS(C)=O	hydrogenation of the C=C bond	-90.7	-51.0
COc1ccc(C=Cc2cccc(F)c2)cc1 + methane (C) → C=Cc1ccc(OC)cc1 + Cc1cccc(F)c1	exchange of groups with methane	32.1	18.9
COc1ccc(C=Cc2cccc(F)c2)cc1 + chlorine (ClCl) → Fc1cccc(C=Cc2ccc(OCCl)cc2)c1 + hydrogen chloride (Cl)	chlorination of a saturated carbon	-125.3	-121.2
COc1ccc(C=Cc2cccc(F)c2)cc1 + hydrogen ([H][H]) → COc1ccc(CCc2cccc(F)c2)cc1	hydrogenation of the C=C bond	-100.9	-61.7
COc1ccc(C=Cc2cccc(F)c2)cc1 + chlorine (ClCl) → COc1ccc(C=Cc2cccc(F)c2)c(Cl)c1 + hydrogen chloride (Cl)	chlorination of the aromatic ring	-120.4	-117.1
COc1ccc(C=Cc2cccc(F)c2)cc1 + 1,3-butadiene (C=CC=C) → COc1ccc(C2CC=CCC2c2cccc(F)c2)cc1	Diels-Alder reaction with 1,3-butadiene	-144.9	-80.0
COc1ccc(C=Cc2cccc(F)c2)cc1 + hydrogen chloride (Cl) → COc1ccc(CC(Cl)c2cccc(F)c2)cc1	addition of hydrogen chloride to the C=C bond	-41.6	6.1
COc1ccc(C=Cc2cccc(F)c2)cc1 + nitric acid (O[N+](=O)[O-]) → COc1ccc(C=Cc2cccc(F)c2)cc1[N+](=O)[O-] + water (O)	nitration of the aromatic ring with nitric acid	-102.1	-95.1
COc1ccc(C=Cc2cccc(F)c2)cc1 + hydrogen chloride (Cl) → COc1ccc(C(Cl)Cc2cccc(F)c2)cc1	addition of hydrogen chloride to the C=C bond	-42.9	4.9